Enthalpies of isomers of C8H14O2 (calculated, gas phase, 298.15 K, machine-learned potential, ±0.009 eV):

isomer	enthalpy above the lowest of these (eV)
C[C@@H]1C[C@@H](CO)CCC1=O	0.077
C[C@@H]1C[C@H](CO)CCC1=O	0.000